**Enthalpies of isomers (computed, isolated molecules, 298.15 K, from a machine-learned potential, ±0.8 kJ/mol)**

**C14H22N2O3S**

isomer: ΔH relative to the lowest isomer listed (kJ/mol)
CC(=O)[C@@H](Sc1nnco1)[C@@H]1CCCC[C@H](CCO)C1: 18
CC(=O)[C@@H](Sc1nnco1)[C@H]1CCCC[C@H](CCO)C1: 0
CC(=O)[C@@H](Sc1nnco1)[C@H]1CCCC[C@@H](CCO)C1: 5
CC(=O)[C@@H](Sc1nnco1)[C@@H]1CCCC[C@@H](CCO)C1: 14

**C6H11BO2**

C/C(=C\C1CC1)B(O)O: 0
C/C(=C/C1CC1)B(O)O: 3

**C7H8ClFO**

C=C/C=C(\CCl)C(=O)CF: 0
C=C/C=C(/CCl)C(=O)CF: 6